Conformers of N[C@H]1C[C@H](C(=O)Nc2ncccn2)Cc2cc3ccccc3cc21 (computed, gas phase, atoms numbered as in the SMILES, hydrogens last, ±0.1 kcal/mol)

conformer: shape | relative energy (kcal/mol)
- 1: H25-N1-C2-C3 -172°; C3-C4-C5-O6 -19°; C4-C5-N7-C8 -8°; C5-N7-C8-N9 -174° | 0.00
- 2: H25-N1-C2-C3 -69°; C3-C4-C5-O6 -100°; C4-C5-N7-C8 6°; C5-N7-C8-N9 0° | 0.41
- 3: H25-N1-C2-C3 63°; C3-C4-C5-O6 -26°; C4-C5-N7-C8 -6°; C5-N7-C8-N9 6° | 0.99